Tautomeric equilibria (calculated, isolated molecules, 298.15 K, machine-learned potential, ±2 kJ/mol)

tautomer A,tautomer B,ΔH (A to B) (kJ/mol),ΔG (A to B) (kJ/mol),B at equilibrium (%)
CS(=O)(=O)N1CC(CO)C=C1O,CS(=O)(=O)N1CC(CO)CC1=O,-70.9,-69.9,>99